# Geometry of CS(=O)(=O)/N=C/C=C\CF, C5H8FNO2S, computed (gas phase, Å, at the energy minimum)

18
CS(=O)(=O)/N=C/C=C\CF
C 2.353 1.573 0.417
S 1.152 1.549 -0.866
O 1.751 1.037 -2.054
O 0.482 2.815 -0.892
N 0.142 0.340 -0.284
C -1.103 0.647 -0.216
C -2.106 -0.322 0.194
C -1.871 -1.629 0.386
C -0.568 -2.336 0.223
F -0.791 -3.699 0.345
H 1.872 1.860 1.347
H 2.802 0.587 0.487
H 3.093 2.314 0.124
H -1.436 1.654 -0.467
H -3.109 0.057 0.330
H -2.692 -2.268 0.685
H 0.147 -2.039 0.990
H -0.119 -2.141 -0.749

Rotational constants (GHz): 2.251, 0.565, 0.503